# Conformers, calculated (isolated molecules, atoms numbered as in the SMILES, hydrogens last, ±0.004 eV)

## O=C(C[C@H]1NC[C@H]2NCN[C@@H]2N1)c1ccccc1

| conformer | shape | ΔE (eV) |
| --- | --- | --- |
| 1 | O1-C2-C3-C4 -5°; C2-C3-C4-N5 -60°; O1-C2-C13-C14 3°; hydrogen bond N5-H···O1 2.26 Å | 0.000 |
| 2 | O1-C2-C3-C4 -6°; C2-C3-C4-N5 70°; O1-C2-C13-C14 4°; hydrogen bond N5-H···O1 2.26 Å | 0.033 |
| 3 | O1-C2-C3-C4 105°; C2-C3-C4-N5 -176°; O1-C2-C13-C14 -10° | 0.057 |
| 4 | O1-C2-C3-C4 -6°; C2-C3-C4-N5 70°; O1-C2-C13-C14 -176°; hydrogen bond N5-H···O1 2.28 Å | 0.057 |
| 5 | O1-C2-C3-C4 -9°; C2-C3-C4-N5 174°; O1-C2-C13-C14 -177° | 0.102 |

## C#C[C@](COC)(COc1nnsn1)NO

| conformer | shape | ΔE (eV) |
| --- | --- | --- |
| 1 | C2-C3-C4-O5 -62°; C3-C4-O5-C6 -177°; C2-C3-C7-O8 173°; C3-C7-O8-C9 93°; C7-O8-C9-N10 -177°; hydrogen bond O15-H···N13 2.05 Å | 0.000 |
| 2 | C2-C3-C4-O5 64°; C3-C4-O5-C6 173°; C2-C3-C7-O8 -50°; C3-C7-O8-C9 -89°; C7-O8-C9-N10 -7°; hydrogen bond O15-H···N10 2.05 Å | 0.008 |
| 3 | C2-C3-C4-O5 179°; C3-C4-O5-C6 179°; C2-C3-C7-O8 63°; C3-C7-O8-C9 180°; C7-O8-C9-N10 0° | 0.075 |
| 4 | C2-C3-C4-O5 -179°; C3-C4-O5-C6 -178°; C2-C3-C7-O8 68°; C3-C7-O8-C9 -180°; C7-O8-C9-N10 1° | 0.075 |
| 5 | C2-C3-C4-O5 179°; C3-C4-O5-C6 179°; C2-C3-C7-O8 60°; C3-C7-O8-C9 -99°; C7-O8-C9-N10 -17° | 0.081 |

## C=C[C@H]1CC[C@H]2SCS[C@H]2[C@H]1S

| conformer | shape | ΔE (eV) |
| --- | --- | --- |
| 1 | C1-C2-C3-C4 127°; C10-C11-S12-H26 78°; C2 on C3 axial; S7 on C6 equatorial; S9 on C10 axial; S12 on C11 equatorial | 0.000 |
| 2 | C1-C2-C3-C4 17°; C10-C11-S12-H26 61°; C2 on C3 axial; S7 on C6 equatorial; S9 on C10 axial; S12 on C11 equatorial | 0.056 |
| 3 | C1-C2-C3-C4 117°; C10-C11-S12-H26 -54° | 0.198 |
| 4 | C1-C2-C3-C4 1°; C10-C11-S12-H26 180° | 0.215 |

## C=C[C@H]1CC[C@H]2SCS[C@@H]2[C@H]1S

| conformer | shape | ΔE (eV) |
| --- | --- | --- |
| 1 | C1-C2-C3-C4 126°; C10-C11-S12-H26 70°; C2 on C3 axial; S7 on C6 equatorial; S9 on C10 equatorial; S12 on C11 equatorial | 0.000 |
| 2 | C1-C2-C3-C4 7°; C10-C11-S12-H26 49°; C2 on C3 axial; S7 on C6 equatorial; S9 on C10 equatorial; S12 on C11 equatorial | 0.043 |
| 3 | C1-C2-C3-C4 107°; C10-C11-S12-H26 166°; C2 on C3 axial; S7 on C6 equatorial; S9 on C10 equatorial; S12 on C11 equatorial | 0.073 |
| 4 | C1-C2-C3-C4 -125°; C10-C11-S12-H26 -78°; C2 on C3 axial; S7 on C6 equatorial; S9 on C10 equatorial; S12 on C11 equatorial | 0.088 |
| 5 | C1-C2-C3-C4 -126°; C10-C11-S12-H26 170°; C2 on C3 axial; S7 on C6 equatorial; S9 on C10 equatorial; S12 on C11 equatorial | 0.171 |